Calculated conformers (gas phase, atoms numbered as in the SMILES, hydrogens last, ±0.4 kJ/mol)

**C/C(=C\CC#N)c1ccc([N+](=O)[O-])cc1**

{"conformer": "1", "shape": "C2-C3-C4-C5 127°; C1-C2-C7-C8 34°; C9-C10-N11-O12 0°", "energy_above_the_lowest_kj_per_mol": 0.0}
{"conformer": "2", "shape": "C2-C3-C4-C5 -108°; C1-C2-C7-C8 -145°; C9-C10-N11-O12 -1°", "energy_above_the_lowest_kj_per_mol": 0.9}

**O=C(N[C@H]1CCCC[C@@H]1B(O)O)c1cncnn1**

{"conformer": "1", "shape": "O1-C2-N3-C4 2°; C2-N3-C4-C5 85°; C8-C9-B10-O11 -74°; C9-B10-O11-H30 179°; C9-B10-O12-H31 3°; N3 on C4 equatorial; B10 on C9 equatorial", "energy_above_the_lowest_kj_per_mol": 0.0}
{"conformer": "2", "shape": "O1-C2-N3-C4 -6°; C2-N3-C4-C5 -80°; C8-C9-B10-O11 146°; C9-B10-O11-H30 2°; C9-B10-O12-H31 3°; N3 on C4 equatorial; B10 on C9 equatorial; hydrogen bond O11-H···O1 2.04 Å", "energy_above_the_lowest_kj_per_mol": 4.8}
{"conformer": "3", "shape": "O1-C2-N3-C4 14°; C2-N3-C4-C5 79°; C8-C9-B10-O11 25°; C9-B10-O11-H30 -3°; C9-B10-O12-H31 1°; N3 on C4 equatorial; B10 on C9 equatorial", "energy_above_the_lowest_kj_per_mol": 8.5}
{"conformer": "4", "shape": "O1-C2-N3-C4 4°; C2-N3-C4-C5 84°; C8-C9-B10-O11 -69°; C9-B10-O11-H30 180°; C9-B10-O12-H31 -178°; N3 on C4 equatorial; B10 on C9 equatorial", "energy_above_the_lowest_kj_per_mol": 8.5}
{"conformer": "5", "shape": "O1-C2-N3-C4 -1°; C2-N3-C4-C5 161°; C8-C9-B10-O11 -146°; C9-B10-O11-H30 -176°; C9-B10-O12-H31 177°; N3 on C4 axial; B10 on C9 axial", "energy_above_the_lowest_kj_per_mol": 11.3}

**C#CC/C=C/C(=O)CC1CC1**

{"conformer": "1", "shape": "C2-C3-C4-C5 1°; C4-C5-C6-O7 3°; C5-C6-C8-C9 -175°; C6-C8-C9-C10 89°", "energy_above_the_lowest_kj_per_mol": 0.0}
{"conformer": "2", "shape": "C2-C3-C4-C5 0°; C4-C5-C6-O7 -179°; C5-C6-C8-C9 177°; C6-C8-C9-C10 -158°", "energy_above_the_lowest_kj_per_mol": 1.9}
{"conformer": "3", "shape": "C2-C3-C4-C5 -125°; C4-C5-C6-O7 176°; C5-C6-C8-C9 -75°; C6-C8-C9-C10 -145°", "energy_above_the_lowest_kj_per_mol": 3.4}
{"conformer": "4", "shape": "C2-C3-C4-C5 -124°; C4-C5-C6-O7 4°; C5-C6-C8-C9 175°; C6-C8-C9-C10 -86°", "energy_above_the_lowest_kj_per_mol": 5.0}

**CN(CC(N)=O)CC(=O)c1ccccc1CN**

{"conformer": "1", "shape": "C1-N2-C3-C4 85°; N2-C3-C4-N5 24°; C3-C4-N5-H23 169°; C1-N2-C7-C8 -161°; N2-C7-C8-O9 6°", "energy_above_the_lowest_kj_per_mol": 0.0}
{"conformer": "2", "shape": "C1-N2-C3-C4 -78°; N2-C3-C4-N5 -24°; C3-C4-N5-H23 -179°; C1-N2-C7-C8 72°; N2-C7-C8-O9 7°; hydrogen bond N17-H···O9 2.25 Å", "energy_above_the_lowest_kj_per_mol": 4.2}
{"conformer": "3", "shape": "C1-N2-C3-C4 -81°; N2-C3-C4-N5 -30°; C3-C4-N5-H23 -171°; C1-N2-C7-C8 161°; N2-C7-C8-O9 -7°; hydrogen bond N17-H···O9 2.28 Å", "energy_above_the_lowest_kj_per_mol": 4.8}
{"conformer": "4", "shape": "C1-N2-C3-C4 160°; N2-C3-C4-N5 -36°; C3-C4-N5-H23 179°; C1-N2-C7-C8 69°; N2-C7-C8-O9 -34°; hydrogen bond N17-H···O9 2.27 Å", "energy_above_the_lowest_kj_per_mol": 7.4}
{"conformer": "5", "shape": "C1-N2-C3-C4 158°; N2-C3-C4-N5 -22°; C3-C4-N5-H23 177°; C1-N2-C7-C8 -88°; N2-C7-C8-O9 -24°", "energy_above_the_lowest_kj_per_mol": 7.5}

**N[C@H](/C=N/O)c1n[nH]c2nccnc12**

{"conformer": "1", "shape": "H15-N1-C2-C3 61°; N1-C2-C3-N4 115°; C3-N4-O5-H19 -179°; N1-C2-C6-N7 -126°", "energy_above_the_lowest_kj_per_mol": 0.0}
{"conformer": "2", "shape": "H15-N1-C2-C3 72°; N1-C2-C3-N4 -129°; C3-N4-O5-H19 -179°; N1-C2-C6-N7 -132°", "energy_above_the_lowest_kj_per_mol": 0.0}
{"conformer": "3", "shape": "H15-N1-C2-C3 -51°; N1-C2-C3-N4 1°; C3-N4-O5-H19 179°; N1-C2-C6-N7 -137°", "energy_above_the_lowest_kj_per_mol": 2.0}
{"conformer": "4", "shape": "H15-N1-C2-C3 -49°; N1-C2-C3-N4 113°; C3-N4-O5-H19 -179°; N1-C2-C6-N7 50°", "energy_above_the_lowest_kj_per_mol": 2.8}
{"conformer": "5", "shape": "H15-N1-C2-C3 -31°; N1-C2-C3-N4 1°; C3-N4-O5-H19 179°; N1-C2-C6-N7 18°", "energy_above_the_lowest_kj_per_mol": 3.9}

**C=NCOC(F)(F)F**

{"conformer": "1", "shape": "C1-N2-C3-O4 2°; N2-C3-O4-C5 -103°; C3-O4-C5-F6 54°", "energy_above_the_lowest_kj_per_mol": 0.0}
{"conformer": "2", "shape": "C1-N2-C3-O4 -1°; N2-C3-O4-C5 172°; C3-O4-C5-F6 178°", "energy_above_the_lowest_kj_per_mol": 1.5}
{"conformer": "3", "shape": "C1-N2-C3-O4 137°; N2-C3-O4-C5 -93°; C3-O4-C5-F6 53°", "energy_above_the_lowest_kj_per_mol": 11.7}
{"conformer": "4", "shape": "C1-N2-C3-O4 -177°; N2-C3-O4-C5 179°; C3-O4-C5-F6 179°", "energy_above_the_lowest_kj_per_mol": 17.0}

12
C=NCOC(F)(F)F conformer 1, 0.0 kJ/mol
C -0.822 0.345 1.752
N 0.332 -0.165 1.640
C 1.035 -0.078 0.399
O 0.360 0.643 -0.652
C -0.213 -0.112 -1.597
F -1.054 -1.023 -1.091
F 0.684 -0.788 -2.323
F -0.893 0.677 -2.409
H -1.322 0.266 2.710
H -1.336 0.855 0.941
H 1.269 -1.085 0.060
H 1.960 0.465 0.570

12
C=NCOC(F)(F)F conformer 2, 1.5 kJ/mol
C 0.492 -1.537 -1.548
N -0.670 -1.191 -1.174
C -0.830 -0.225 -0.143
O 0.436 0.234 0.380
C 0.358 1.264 1.226
F 1.574 1.547 1.659
F -0.146 2.363 0.651
F -0.415 1.001 2.286
H 1.406 -1.134 -1.121
H 0.569 -2.275 -2.336
H -1.400 -0.673 0.668
H -1.375 0.627 -0.548

12
C=NCOC(F)(F)F conformer 3, 11.7 kJ/mol
C 1.235 0.547 -1.642
N 1.355 0.006 -0.502
C 0.508 0.533 0.538
O -0.044 -0.533 1.309
C -1.242 -0.973 0.904
F -1.264 -1.310 -0.389
F -1.561 -2.032 1.622
F -2.203 -0.052 1.068
H 1.877 0.216 -2.449
H 0.509 1.336 -1.857
H 1.126 1.089 1.237
H -0.296 1.173 0.161

12
C=NCOC(F)(F)F conformer 4, 17.0 kJ/mol
C -1.992 -1.488 -0.371
N -1.533 -0.372 0.018
C -0.114 -0.194 -0.108
O 0.174 1.087 0.460
C 1.467 1.423 0.450
F 1.595 2.622 0.981
F 2.227 0.569 1.151
F 1.982 1.453 -0.788
H -3.058 -1.662 -0.301
H -1.373 -2.291 -0.778
H 0.188 -0.191 -1.156
H 0.436 -0.958 0.443